Computed proton affinities (isolated molecules, 298.15 K, from a machine-learned potential, ±0.5 kcal/mol):

Fc1snc(Br)c1OC(F)(F)F:

ion formed: atom; proton affinity (kcal/mol)
Fc1s[nH+]c(Br)c1OC(F)(F)F: N; 195.6
Fc1snc(Br)c1[OH+]C(F)(F)F: O; 153.6

Fc1snnc1Cl:

Fc1sn[nH+]c1Cl: N; 196.4
Fc1s[nH+]nc1Cl: N; 191.4

N#CC#Cc1cnns1:

N#CC#Cc1c[nH+]ns1: N; 197.3
N#CC#Cc1cn[nH+]s1: N; 192.0
[NH+]#CC#Cc1cnns1: N; 182.5